**Bond lengths and angles, computed (isolated molecules, atoms numbered as in the SMILES, hydrogens last)**

C[C@@H]([C@H]1CCCCS1)[C@@H](B(O)O)C(=O)c1nnon1:

bond     length (Å)
C1-C2    1.528
C2-C3    1.537
C3-C4    1.528
C4-C5    1.526
C5-C6    1.523
C6-C7    1.519
C7-S8    1.807
C2-C9    1.548
C9-B10   1.598
B10-O11  1.357
B10-O12  1.362
C9-C13   1.504
C13=O14  1.206
C13-C15  1.498
C15:N16  1.383
N16:N17  1.247
N17:O18  1.415
O18:N19  1.344
S8-C3    1.821
N19:C15  1.300

angle       value (degrees)
C1-C2-C3    113.3
C1-C2-C9    110.0
C3-C2-C9    111.1
C2-C3-C4    112.7
C2-C3-S8    108.8
C4-C3-S8    109.9
C3-C4-C5    113.7
C4-C5-C6    113.0
C5-C6-C7    111.6
C6-C7-S8    112.9
C7-S8-C3    98.6
C2-C9-B10   113.0
C2-C9-C13   111.1
B10-C9-C13  109.6

C[C@H]([C@@H]1CCCCS1)[C@@H](B(O)O)C(=O)c1nnon1:

bond     length (Å)
C1-C2    1.525
C2-C3    1.547
C3-C4    1.531
C4-C5    1.526
C5-C6    1.524
C6-C7    1.521
C7-S8    1.811
C2-C9    1.543
C9-B10   1.597
B10-O11  1.366
B10-O12  1.359
C9-C13   1.502
C13=O14  1.208
C13-C15  1.501
C15:N16  1.382
N16:N17  1.251
N17:O18  1.402
O18:N19  1.346
S8-C3    1.822
N19:C15  1.301

angle       value (degrees)
C1-C2-C3    116.1
C1-C2-C9    109.2
C3-C2-C9    110.8
C2-C3-C4    114.8
C2-C3-S8    115.0
C4-C3-S8    111.3
C3-C4-C5    116.4
C4-C5-C6    112.2
C5-C6-C7    112.3
C6-C7-S8    112.7
C7-S8-C3    101.9
C2-C9-B10   114.0
C2-C9-C13   111.2
B10-C9-C13  111.3

NC(=O)C/C(O)=C/Br:

bond    length (Å)
N1-C2   1.354
C2=O3   1.214
C2-C4   1.527
C4-C5   1.494
C5-O6   1.359
C5=C7   1.334
C7-Br8  1.884

angle      value (degrees)
N1-C2-O3   123.3
N1-C2-C4   115.7
O3-C2-C4   121.0
C2-C4-C5   115.1
C4-C5-O6   113.3
C4-C5-C7   122.8
O6-C5-C7   123.9
C5-C7-Br8  120.6